# Proton affinities of Clc1cc(C2CC2)ccn1, calculated (gas phase, 298.15 K, machine-learned potential, ±2 kJ/mol)

ion formed: atom | proton affinity (kJ/mol)
Clc1cc(C2CC2)cc[nH+]1: N | 933